Calculated positions (Å) and forces (kJ/mol/Å, ±0.9), a distorted molecule. Atoms in the order of the SMILES, hydrogens last

CC(=O)CCC(=N)N

Energy above the relaxed shape: 32.9 kJ/mol

atom	x (Å)	y (Å)	z (Å)	Fx (kJ/mol/Å)	Fy (kJ/mol/Å)	Fz (kJ/mol/Å)
C1	2.501	0.594	0.773	-0.3	-0.8	4.1
C2	1.355	-0.293	0.373	-0.4	3.4	-4.8
O3	1.108	-1.323	0.963	-2.5	-2.3	3.9
C4	0.536	0.173	-0.813	3.0	-0.4	1.7
C5	-0.772	-0.584	-1.018	1.6	-2.2	17.0
C6	-1.885	-0.089	-0.125	-103.9	56.6	-136.2
N7	-2.990	0.420	-0.523	-24.7	5.6	-64.1
N8	-1.676	-0.082	1.190	503.7	-330.5	184.5
H9	2.093	1.472	1.278	0.3	-0.1	-0.5
H10	3.048	0.947	-0.099	0.9	0.4	-2.1
H11	3.164	0.066	1.452	-0.6	0.5	-0.9
H12	0.363	1.247	-0.719	-0.5	0.8	-0.4
H13	1.182	0.048	-1.688	-0.5	0.1	0.9
H14	-0.597	-1.644	-0.825	0.6	-1.1	-0.1
H15	-1.098	-0.481	-2.051	-3.0	0.9	4.0
H16	-3.011	0.457	-1.535	-6.8	-2.0	-8.0
H17	-0.974	-0.870	1.523	-181.8	227.6	-84.0
H18	-2.409	0.011	1.811	-185.2	43.2	84.8

Bond to hydrogen, length, relaxed length, force on H away from its neighbour:
C1–H9 1.092 1.092 -0.4
C1–H10 1.088 1.088 2.3
C1–H11 1.086 1.086 -1.2
C4–H12 1.092 1.092 0.8
C4–H13 1.095 1.095 -1.0
C5–H14 1.092 1.092 1.1
C5–H15 1.088 1.088 -2.8
N7–H16 1.013 1.013 8.1
N8–H17 1.107 1.006 -302.7
N8–H18 0.965 1.004 199.4